## Bond dissociation enthalpy by substituent, calculated (isolated molecules, 298.15 K, ±2 kJ/mol)

{"substituent": "2-furyl", "molecule": "CS(=O)(=O)CC(N)c1ccco1", "product": "CS(=O)(=O)C[CH]c1ccco1 + [NH2]", "bond_dissociation_enthalpy_kj_per_mol": 292.2}
{"substituent": "4-methylphenyl", "molecule": "Cc1ccc(C(N)CS(C)(=O)=O)cc1", "product": "Cc1ccc([CH]CS(C)(=O)=O)cc1 + [NH2]", "bond_dissociation_enthalpy_kj_per_mol": 310.1}
{"substituent": "2-oxopropyl", "molecule": "CC(=O)CC(N)CS(C)(=O)=O", "product": "CC(=O)C[CH]CS(C)(=O)=O + [NH2]", "bond_dissociation_enthalpy_kj_per_mol": 350.7}
{"substituent": "ethyl", "molecule": "CCC(N)CS(C)(=O)=O", "product": "CC[CH]CS(C)(=O)=O + [NH2]", "bond_dissociation_enthalpy_kj_per_mol": 356.2}
{"substituent": "methyl", "molecule": "CC(N)CS(C)(=O)=O", "product": "C[CH]CS(C)(=O)=O + [NH2]", "bond_dissociation_enthalpy_kj_per_mol": 356.3}
{"substituent": "hydroxy", "molecule": "CS(=O)(=O)CC(N)O", "product": "CS(=O)(=O)C[CH]O + [NH2]", "bond_dissociation_enthalpy_kj_per_mol": 358.4}
{"substituent": "aminomethyl", "molecule": "CS(=O)(=O)CC(N)CN", "product": "CS(=O)(=O)C[CH]CN + [NH2]", "bond_dissociation_enthalpy_kj_per_mol": 359.6}
{"substituent": "cyanomethyl", "molecule": "CS(=O)(=O)CC(N)CC#N", "product": "CS(=O)(=O)C[CH]CC#N + [NH2]", "bond_dissociation_enthalpy_kj_per_mol": 361.0}